Calculated positions (Å), a relaxed molecule. Atoms in the order of the SMILES, hydrogens last

{"atoms": ["C", "C", "C", "C", "N", "C", "C", "C", "C", "C", "C", "N", "C", "C", "H", "H", "H", "H", "H", "H", "H", "H", "H", "H", "H", "H", "H", "H"],
 "positions": [[-3.101, 2.101, 0.606], [-2.501, 1.697, -0.513], [-1.218, 0.921, -0.612], [-1.497, -0.442, -1.256], [-2.282, -1.283, -0.358], [-0.487, 0.792, 0.729], [0.842, 0.109, 0.584], [1.957, 0.821, 0.137], [3.183, 0.195, -0.036], [3.306, -1.167, 0.239], [4.57, -1.822, 0.064], [5.591, -2.35, -0.078], [2.201, -1.892, 0.689], [0.981, -1.253, 0.858], [-4.034, 2.646, 0.568], [-2.683, 1.912, 1.584], [-2.978, 1.917, -1.465], [-0.563, 1.459, -1.306], [-0.55, -0.947, -1.449], [-1.977, -0.269, -2.227], [-3.184, -0.855, -0.186], [-2.46, -2.182, -0.784], [-0.34, 1.79, 1.142], [-1.111, 0.229, 1.422], [1.865, 1.879, -0.07], [4.042, 0.753, -0.378], [2.306, -2.946, 0.903], [0.117, -1.811, 1.193]]}

Bonds of each atom but hydrogen, with their lengths:
C1: C2 1.332, H15 1.081, H16 1.080
C2: C1 1.332, C3 1.503, H17 1.087
C3: C2 1.503, C4 1.533, C6 1.533, H18 1.095
C4: C3 1.533, N5 1.459, H19 1.090, H20 1.097
N5: C4 1.459, H21 1.013, H22 1.011
C6: C3 1.533, C7 1.501, H23 1.090, H24 1.089
C7: C6 1.501, C8 1.396, C14 1.396
C8: C7 1.396, C9 1.387, H25 1.082
C9: C8 1.387, C10 1.395, H26 1.080
C10: C9 1.395, C11 1.434, C13 1.396
C11: C10 1.434, N12 1.158
N12: C11 1.158
C13: C10 1.396, C14 1.388, H27 1.081
C14: C7 1.396, C13 1.388, H28 1.082

Double bond: C1=C2
Triple bond: C11#N12
Aromatic bonds: C7:C8, C7:C14, C8:C9, C9:C10, C10:C13, C13:C14

SMILES: C=C[C@H](CN)Cc1ccc(C#N)cc1